Acidities, calculated (isolated molecules, 298.15 K, ±0.5 kcal/mol):

CN(C)CC(N)CS(C)(=O)=O:

ion formed: atom; deprotonation enthalpy (kcal/mol)
[CH2-]S(=O)(=O)CC(N)CN(C)C: C; 362.8
CN(C)CC(N)[CH-]S(C)(=O)=O: C; 363.7
CN(C)CC([NH-])CS(C)(=O)=O: N; 374.7

CN(C)CC(N)C[N+](=O)[O-]:

CN(C)CC(N)[CH-][N+](=O)[O-]: C; 353.3
CN(C)CC([NH-])C[N+](=O)[O-]: N; 376.7